Calculated enthalpies of isomers (gas phase, 298.15 K)

**C5H4F6O (±0.2 kcal/mol)**

isomer: ΔH relative to the lowest isomer listed (kcal/mol)
- O/C(=C/C(F)(F)F)CC(F)(F)F: 2.3
- O/C(=C\C(F)(F)F)CC(F)(F)F: 0.0

**C4H10N2S (±0.3 kcal/mol)**

- NN1CC[C@H](S)C1: 16.9
- SN1CCNCC1: 10.3
- N[C@H]1CCN(S)C1: 5.3
- C/N=C(/CN)SC: 3.3
- C/N=C(\S)CCN: 0.0

**C9H13N3O3 (±0.7 kcal/mol)**

- C#CO[C@H](O)[C@H]1[C@@H]2[C@@H](N)CN[C@@]21/C=N/O: 127.7
- O=[N+]([O-])CCOc1n[nH]c2c1CCCC2: 82.2
- CC(=O)N[C@H](N)C(=O)NCc1ccco1: 0.0

**C9H15NO (±0.2 kcal/mol)**

- CCO[C@@H]1C[C@H](C#N)[C@H](C)C1: 1.4
- CCO[C@H]1C[C@H](C#N)[C@H](C)C1: 0.5
- CCO[C@H]1C[C@H](C)[C@@H](C#N)C1: 0.3
- CCO[C@H]1C[C@@H](C)[C@H](C#N)C1: 0.0

**C11H18O2 (±0.2 kcal/mol)**

- CC(=O)O[C@H]1CCCC[C@H]1C1CC1: 1.2
- CC(=O)O[C@H]1CCCC[C@@H]1C1CC1: 0.0

**C14H22N4OS (±0.3 kcal/mol)**

- c1cncc(SCNC[C@]23CCCN[C@H]2CNCO3)c1: 1.3
- c1cncc(SCNC[C@]23CCCN[C@@H]2CNCO3)c1: 0.0

**C11H12ClN5O2 (±0.8 kcal/mol)**

- CN(C)c1c(Cc2nnon2)cccc1/C(Cl)=N/O: 68.1
- COC(=O)c1cc2nnnc(N(C)C)c2c(N)c1Cl: 0.0

**C8H15NO2 (±0.2 kcal/mol)**

- CC(C)(C)C/C(O)=C\C(N)=O: 10.0
- CC(C)(C)C/C(O)=C/C(N)=O: 0.0